Conformers, computed (isolated molecules, atoms numbered as in the SMILES, hydrogens last, machine-learned potential, ±0.1 kcal/mol)

O=C(CCCO)OC(=O)CB(O)O:

conformer: shape, ΔE (kcal/mol)
1: O1-C2-C3-C4 112°; C2-C3-C4-C5 -70°; C3-C4-C5-O6 -62°; C4-C5-O6-H20 -72°; O1-C2-O7-C8 -59°; hydrogen bond O12-H···O9 1.96 Å, 0.00
2: O1-C2-C3-C4 -121°; C2-C3-C4-C5 -163°; C3-C4-C5-O6 56°; C4-C5-O6-H20 34°; O1-C2-O7-C8 -157°; hydrogen bond O6-H···O9 2.22 Å, 2.25
3: O1-C2-C3-C4 -116°; C2-C3-C4-C5 179°; C3-C4-C5-O6 -177°; C4-C5-O6-H20 -67°; O1-C2-O7-C8 9°; hydrogen bond O13-H···O9 2.18 Å, 3.27
4: O1-C2-C3-C4 -14°; C2-C3-C4-C5 179°; C3-C4-C5-O6 62°; C4-C5-O6-H20 -178°; O1-C2-O7-C8 -146°, 5.12

N#C[C@H](CCO)c1ccc([N+](=O)[O-])cc1:

1: C2-C3-C4-C5 61°; C3-C4-C5-O6 60°; C4-C5-O6-H21 -175°; C2-C3-C7-C8 27°; C9-C10-N11-O12 2°, 0.00
2: C2-C3-C4-C5 177°; C3-C4-C5-O6 -55°; C4-C5-O6-H21 -173°; C2-C3-C7-C8 40°; C9-C10-N11-O12 -179°, 0.19
3: C2-C3-C4-C5 174°; C3-C4-C5-O6 -54°; C4-C5-O6-H21 -76°; C2-C3-C7-C8 -145°; C9-C10-N11-O12 -179°, 0.60
4: C2-C3-C4-C5 64°; C3-C4-C5-O6 60°; C4-C5-O6-H21 80°; C2-C3-C7-C8 -154°; C9-C10-N11-O12 -179°, 1.19
5: C2-C3-C4-C5 -74°; C3-C4-C5-O6 52°; C4-C5-O6-H21 57°; C2-C3-C7-C8 -146°; C9-C10-N11-O12 0°, 2.09

CC(C)(C)CCN=[N+]=[N-]:

1: C1-C2-C5-C6 -65°; C2-C5-C6-N7 179°; C5-C6-N7-N8 -68°, 0.00
2: C1-C2-C5-C6 -180°; C2-C5-C6-N7 -180°; C5-C6-N7-N8 180°, 0.29
3: C1-C2-C5-C6 -171°; C2-C5-C6-N7 -66°; C5-C6-N7-N8 -55°, 0.31
4: C1-C2-C5-C6 -61°; C2-C5-C6-N7 78°; C5-C6-N7-N8 -177°, 1.13